Vibrations, calculated (isolated molecules, harmonic)

**C[C@H](C#N)c1ncnc(F)c1S(N)(=O)=O, C7H7FN4O2S**

Harmonic vibrations (cm^-1): 61, 63, 96, 124, 163, 193, 204, 227, 236, 240, 272, 297, 303, 361, 382, 418, 454, 496, 504, 541, 566, 576, 588, 604, 645, 725, 806, 835, 873, 916, 974, 997, 1045, 1084, 1088, 1118, 1128, 1209, 1225, 1293, 1311, 1326, 1339, 1408, 1425, 1426, 1482, 1498, 1504, 1578, 1583, 1621, 2289, 3068, 3099, 3152, 3164, 3206, 3519, 3664
Zero-point energy: 398 kJ/mol
Entropy at 298.15 K (vibrations below 60 cm^-1 counted as 60): 485.4 J/(mol K)
Rotational constants (GHz): 0.705, 0.628, 0.392

**C[C@H](/C(=C(/F)c1ccnnn1)c1nccs1)[C@]12CCS[C@H]1CC2, C16H17FN4S2**

Harmonic vibrations (cm^-1): 26, 36, 38, 47, 53, 61, 68, 103, 134, 165, 175, 203, 206, 223, 236, 259, 273, 286, 320, 329, 346, 351, 389, 445, 463, 504, 521, 550, 573, 595, 617, 640, 672, 685, 690, 707, 712, 725, 740, 758, 776, 807, 838, 852, 868, 875, 893, 906, 909, 945, 964, 970, 980, 989, 1011, 1012, 1016, 1040, 1049, 1060, 1076, 1090, 1101, 1109, 1124, 1129, 1167, 1172, 1182, 1201, 1224, 1232, 1248, 1272, 1273, 1280, 1284, 1308, 1314, 1327, 1352, 1355, 1364, 1396, 1414, 1431, 1461, 1473, 1474, 1487, 1496, 1502, 1521, 1528, 1567, 1605, 1694, 3039, 3045, 3056, 3060, 3068, 3091, 3102, 3107, 3110, 3112, 3123, 3133, 3152, 3203, 3232, 3233, 3263
Zero-point energy: 814 kJ/mol
Entropy at 298.15 K (vibrations below 60 cm^-1 counted as 60): 628.6 J/(mol K)
Rotational constants (GHz): 0.286, 0.202, 0.135

**C[C@H](/C(=C\C(F)F)n1cnnc1C(=O)O)[C@H](C(N)=O)S(C)(=O)=O, C11H14F2N4O5S**

Harmonic vibrations (cm^-1): 27, 32, 50, 60, 68, 77, 81, 101, 114, 123, 150, 162, 182, 184, 198, 203, 214, 224, 241, 252, 276, 292, 318, 352, 359, 365, 416, 434, 477, 488, 499, 516, 542, 573, 588, 596, 650, 669, 676, 686, 695, 723, 753, 770, 791, 808, 841, 864, 874, 912, 935, 954, 974, 977, 988, 998, 1075, 1082, 1096, 1110, 1121, 1144, 1160, 1173, 1201, 1232, 1251, 1252, 1272, 1327, 1343, 1352, 1361, 1374, 1378, 1381, 1392, 1419, 1428, 1440, 1455, 1457, 1461, 1505, 1508, 1511, 1545, 1634, 1716, 1772, 1834, 3063, 3070, 3106, 3107, 3141, 3149, 3169, 3178, 3181, 3185, 3297, 3568, 3643, 3710
Zero-point energy: 716 kJ/mol
Entropy at 298.15 K (vibrations below 60 cm^-1 counted as 60): 662.5 J/(mol K)
Rotational constants (GHz): 0.292, 0.223, 0.190

**C[C@H](/C(=C\C(F)F)n1cnnc1C(=O)O)[C@@H](C(N)=O)S(C)(=O)=O, C11H14F2N4O5S**

Harmonic vibrations (cm^-1): 28, 37, 45, 59, 64, 73, 80, 82, 107, 113, 145, 148, 158, 182, 188, 210, 235, 246, 270, 283, 291, 304, 334, 350, 361, 385, 408, 445, 460, 490, 506, 525, 544, 572, 583, 591, 637, 668, 675, 684, 689, 746, 747, 774, 781, 792, 793, 878, 882, 905, 933, 964, 979, 980, 988, 1056, 1067, 1075, 1112, 1132, 1133, 1148, 1157, 1176, 1182, 1235, 1254, 1268, 1292, 1320, 1341, 1353, 1360, 1364, 1374, 1391, 1396, 1397, 1429, 1442, 1448, 1461, 1463, 1501, 1513, 1521, 1545, 1628, 1720, 1760, 1831, 3055, 3058, 3062, 3106, 3116, 3137, 3157, 3166, 3174, 3195, 3304, 3543, 3664, 3699
Zero-point energy: 716 kJ/mol
Entropy at 298.15 K (vibrations below 60 cm^-1 counted as 60): 665.2 J/(mol K)
Rotational constants (GHz): 0.325, 0.190, 0.166

**C[C@H](/C(=N/O)[C@H]1CNCSC1)[N+](=O)[O-], C7H13N3O3S**

Harmonic vibrations (cm^-1): 32, 49, 68, 91, 118, 162, 198, 203, 245, 248, 276, 291, 332, 364, 369, 406, 432, 448, 496, 564, 594, 664, 687, 704, 760, 769, 794, 857, 862, 879, 893, 936, 986, 1015, 1044, 1103, 1106, 1117, 1140, 1151, 1179, 1249, 1257, 1277, 1305, 1312, 1322, 1350, 1374, 1377, 1387, 1407, 1417, 1427, 1466, 1472, 1494, 1502, 1503, 1507, 1616, 1689, 3035, 3048, 3055, 3065, 3070, 3090, 3121, 3122, 3129, 3148, 3174, 3516, 3837
Zero-point energy: 573 kJ/mol
Entropy at 298.15 K (vibrations below 60 cm^-1 counted as 60): 495.2 J/(mol K)
Rotational constants (GHz): 0.875, 0.453, 0.384

**C[C@H](/C(=N/O)[C@@H]1CNCSC1)[N+](=O)[O-], C7H13N3O3S**

Harmonic vibrations (cm^-1): 16, 51, 70, 79, 134, 158, 193, 205, 218, 240, 292, 340, 344, 357, 370, 400, 424, 428, 498, 529, 565, 658, 682, 686, 759, 768, 792, 855, 873, 883, 913, 932, 984, 995, 1027, 1077, 1099, 1104, 1147, 1152, 1177, 1219, 1269, 1281, 1312, 1312, 1334, 1337, 1356, 1370, 1393, 1394, 1423, 1434, 1470, 1477, 1497, 1501, 1504, 1506, 1608, 1706, 3020, 3055, 3059, 3065, 3075, 3109, 3123, 3129, 3130, 3140, 3160, 3522, 3838
Zero-point energy: 572 kJ/mol
Entropy at 298.15 K (vibrations below 60 cm^-1 counted as 60): 496.6 J/(mol K)
Rotational constants (GHz): 0.862, 0.421, 0.390